Relaxed molecules, computed positions (Å). Atoms in the order of the SMILES, hydrogens last

# N#CC[C@@H](OC(F)(F)F)C(=O)O

N1: at (-2.497, -0.589, 2.324)
C2: at (-1.526, -0.854, 1.759)
C3: at (-0.311, -1.190, 1.020)
C4: at (-0.043, -0.182, -0.095)
O5: at (0.254, 1.054, 0.530)
C6: at (-0.103, 2.150, -0.169)
F7: at (-1.428, 2.260, -0.276)
F8: at (0.361, 3.205, 0.461)
F9: at (0.381, 2.134, -1.413)
C10: at (1.145, -0.656, -0.922)
O11: at (2.259, -0.230, -0.849)
O12: at (0.760, -1.667, -1.722)
H13: at (-0.416, -2.185, 0.592)
H14: at (0.537, -1.193, 1.704)
H15: at (-0.917, -0.096, -0.739)
H16: at (1.544, -1.961, -2.203)

# CC(=O)CCOC(=S)Cc1ccncc1

C1: at (2.027, -0.414, 1.742)
C2: at (1.625, 0.914, 1.172)
O3: at (0.828, 1.645, 1.717)
C4: at (2.260, 1.317, -0.154)
C5: at (1.248, 2.012, -1.032)
O6: at (0.263, 1.004, -1.321)
C7: at (-0.962, 1.367, -1.685)
S8: at (-1.452, 2.884, -2.016)
C9: at (-1.843, 0.142, -1.761)
C10: at (-1.635, -0.780, -0.587)
C11: at (-1.821, -0.330, 0.717)
C12: at (-1.588, -1.202, 1.772)
N13: at (-1.192, -2.470, 1.617)
C14: at (-1.022, -2.894, 0.363)
C15: at (-1.223, -2.095, -0.757)
H16: at (1.605, -1.202, 1.112)
H17: at (1.647, -0.524, 2.754)
H18: at (3.110, -0.527, 1.722)
H19: at (3.081, 2.003, 0.068)
H20: at (2.680, 0.448, -0.659)
H21: at (0.768, 2.836, -0.512)
H22: at (1.671, 2.372, -1.968)
H23: at (-2.876, 0.476, -1.824)
H24: at (-1.605, -0.383, -2.688)
H25: at (-2.120, 0.691, 0.916)
H26: at (-1.718, -0.866, 2.792)
H27: at (-0.703, -3.922, 0.248)
H28: at (-1.056, -2.499, -1.747)

# CC#CC[C@@H](C(=O)O)[S@@](C)=O

C1: at (-2.983, 0.146, -2.925)
C2: at (-2.336, 0.133, -1.618)
C3: at (-1.797, 0.129, -0.540)
C4: at (-1.089, 0.119, 0.735)
C5: at (0.342, -0.416, 0.576)
C6: at (1.162, 0.404, -0.414)
O7: at (1.481, -0.029, -1.485)
O8: at (1.494, 1.634, -0.009)
S9: at (1.093, -0.396, 2.235)
C10: at (2.734, -0.949, 1.772)
O11: at (1.209, 1.056, 2.588)
H12: at (-2.654, -0.700, -3.524)
H13: at (-2.739, 1.059, -3.463)
H14: at (-4.065, 0.091, -2.819)
H15: at (-1.052, 1.126, 1.154)
H16: at (-1.617, -0.507, 1.457)
H17: at (0.334, -1.449, 0.232)
H18: at (1.334, 1.720, 0.958)
H19: at (2.658, -1.941, 1.326)
H20: at (3.316, -0.992, 2.688)
H21: at (3.176, -0.240, 1.075)

# O=[N+]([O-])c1ccc(C[C@@H](O)[C@H](O)S)cc1

O1: at (-3.678, 1.520, -3.123)
N2: at (-3.458, 1.759, -1.946)
O3: at (-4.254, 2.281, -1.179)
C4: at (-2.140, 1.395, -1.412)
C5: at (-1.863, 1.655, -0.080)
C6: at (-0.614, 1.307, 0.417)
C7: at (0.345, 0.713, -0.405)
C8: at (1.682, 0.305, 0.145)
C9: at (1.771, -1.196, 0.444)
O10: at (3.069, -1.530, 0.890)
C11: at (0.730, -1.629, 1.472)
O12: at (1.018, -0.899, 2.654)
S13: at (0.717, -3.415, 1.736)
C14: at (0.030, 0.469, -1.744)
C15: at (-1.214, 0.807, -2.259)
H16: at (-2.613, 2.118, 0.542)
H17: at (-0.378, 1.494, 1.456)
H18: at (1.892, 0.852, 1.064)
H19: at (2.471, 0.534, -0.571)
H20: at (1.604, -1.765, -0.470)
H21: at (3.176, -1.118, 1.754)
H22: at (-0.273, -1.394, 1.107)
H23: at (0.634, -1.376, 3.393)
H24: at (2.050, -3.533, 1.798)
H25: at (0.768, 0.016, -2.392)
H26: at (-1.470, 0.628, -3.290)